Computed conformers of CC(C)[C@@H]1CC(=O)N(S(C)(=O)=O)C1 (gas phase, atoms numbered as in the SMILES, hydrogens last, machine-learned potential, ±0.1 kcal/mol)

conformer	shape	ΔE (kcal/mol)
1	C1-C2-C4-C5 -60°; C6-N8-S9-C10 64°	0.00
2	C1-C2-C4-C5 177°; C6-N8-S9-C10 -58°	0.40
3	C1-C2-C4-C5 -172°; C6-N8-S9-C10 -60°	0.92
4	C1-C2-C4-C5 57°; C6-N8-S9-C10 -61°	1.04
5	C1-C2-C4-C5 53°; C6-N8-S9-C10 64°	1.49